## Conformers (computed, isolated molecules, atoms numbered as in the SMILES, hydrogens last, from a machine-learned potential, ±0.4 kJ/mol)

### C/N=C(\CNC(C)=O)[S@](C)=O

| conformer | shape | ΔE (kJ/mol) |
| --- | --- | --- |
| 1 | N2-C3-C4-N5 116°; C3-C4-N5-C6 -81°; C4-N5-C6-C7 173°; N2-C3-S9-C10 -64°; hydrogen bond N5-H···O11 2.20 Å | 0.0 |
| 2 | N2-C3-C4-N5 116°; C3-C4-N5-C6 -83°; C4-N5-C6-C7 174°; N2-C3-S9-C10 -63°; hydrogen bond N5-H···O11 2.19 Å | 0.0 |
| 3 | N2-C3-C4-N5 -113°; C3-C4-N5-C6 85°; C4-N5-C6-C7 -175°; N2-C3-S9-C10 -74°; hydrogen bond N5-H···O11 2.27 Å | 2.4 |
| 4 | N2-C3-C4-N5 -115°; C3-C4-N5-C6 82°; C4-N5-C6-C7 -172°; N2-C3-S9-C10 -67°; hydrogen bond N5-H···O11 2.29 Å | 2.5 |

### C/N=C(\CNC(C)=O)c1ccc(OC)cc1

| conformer | shape | ΔE (kJ/mol) |
| --- | --- | --- |
| 1 | N2-C3-C4-N5 -111°; C3-C4-N5-C6 -123°; C4-N5-C6-C7 175°; N2-C3-C9-C10 10°; C11-C12-O13-C14 180° | 0.0 |
| 2 | N2-C3-C4-N5 113°; C3-C4-N5-C6 126°; C4-N5-C6-C7 -179°; N2-C3-C9-C10 169°; C11-C12-O13-C14 1° | 0.9 |
| 3 | N2-C3-C4-N5 -104°; C3-C4-N5-C6 -126°; C4-N5-C6-C7 178°; N2-C3-C9-C10 2°; C11-C12-O13-C14 -1° | 1.6 |
| 4 | N2-C3-C4-N5 -116°; C3-C4-N5-C6 90°; C4-N5-C6-C7 -172°; N2-C3-C9-C10 -162°; C11-C12-O13-C14 179° | 1.9 |

### C/N=C(/CO)C(F)F

| conformer | shape | ΔE (kJ/mol) |
| --- | --- | --- |
| 1 | N2-C3-C4-O5 0°; C3-C4-O5-H14 1°; N2-C3-C6-F7 175°; hydrogen bond O5-H···N2 1.99 Å | 0.0 |
| 2 | N2-C3-C4-O5 -3°; C3-C4-O5-H14 3°; N2-C3-C6-F7 -163°; hydrogen bond O5-H···N2 2.00 Å | 1.9 |
| 3 | N2-C3-C4-O5 1°; C3-C4-O5-H14 -1°; N2-C3-C6-F7 -60°; hydrogen bond O5-H···N2 2.00 Å | 3.1 |
| 4 | N2-C3-C4-O5 -110°; C3-C4-O5-H14 -74°; N2-C3-C6-F7 -76° | 17.7 |

### C/N=C(\CO)C(F)F

| conformer | shape | ΔE (kJ/mol) |
| --- | --- | --- |
| 1 | N2-C3-C4-O5 69°; C3-C4-O5-H14 66°; N2-C3-C6-F7 -122° | 0.0 |
| 2 | N2-C3-C4-O5 59°; C3-C4-O5-H14 172°; N2-C3-C6-F7 120° | 5.1 |
| 3 | N2-C3-C4-O5 133°; C3-C4-O5-H14 159°; N2-C3-C6-F7 128° | 17.3 |
| 4 | N2-C3-C4-O5 118°; C3-C4-O5-H14 -69°; N2-C3-C6-F7 3° | 18.8 |